**Calculated vibrations (isolated molecules, harmonic)**

COC/C=C\C=C\c1ccc(C)cc1, C13H16O:

Vibrational wavenumbers, cm⁻¹: 17, 22, 28, 62, 70, 119, 134, 170, 202, 220, 279, 298, 333, 362, 404, 413, 426, 498, 546, 566, 612, 652, 719, 764, 784, 824, 845, 864, 882, 940, 958, 973, 983, 986, 1008, 1016, 1031, 1038, 1064, 1130, 1134, 1167, 1185, 1202, 1218, 1236, 1243, 1266, 1293, 1315, 1328, 1337, 1352, 1382, 1418, 1436, 1454, 1477, 1496, 1498, 1501, 1506, 1518, 1553, 1613, 1654, 1661, 1691, 2994, 3021, 3039, 3060, 3095, 3105, 3129, 3137, 3142, 3142, 3168, 3169, 3170, 3180, 3185, 3194
Zero-point energy: 160.5 kcal/mol
Entropy at 298.15 K (vibrations below 60 cm^-1 counted as 60): 511.5 J/(mol K)
Rotational constants (GHz): 1.763, 0.233, 0.214

COC/C=C/C=C\c1ccc(N)cc1, C12H15NO:

Vibrational wavenumbers, cm⁻¹: 24, 42, 56, 74, 122, 129, 184, 205, 232, 255, 285, 316, 373, 388, 417, 426, 450, 481, 511, 562, 619, 643, 687, 727, 762, 790, 832, 849, 853, 861, 947, 960, 971, 983, 988, 1020, 1032, 1078, 1091, 1123, 1146, 1161, 1185, 1199, 1212, 1223, 1254, 1285, 1309, 1318, 1335, 1336, 1357, 1392, 1446, 1468, 1477, 1495, 1499, 1519, 1556, 1621, 1650, 1657, 1673, 1698, 2991, 2997, 3061, 3086, 3140, 3141, 3145, 3159, 3164, 3168, 3172, 3184, 3197, 3568, 3672
Zero-point energy: 153.9 kcal/mol
Entropy at 298.15 K (vibrations below 60 cm^-1 counted as 60): 498.0 J/(mol K)
Rotational constants (GHz): 1.331, 0.258, 0.237

COc1ccc(/C=C/C=C/B(O)O)cc1, C11H13BO3:

Vibrational wavenumbers, cm⁻¹: 23, 39, 47, 64, 96, 125, 148, 204, 211, 237, 262, 280, 311, 398, 406, 428, 457, 491, 504, 528, 534, 560, 596, 649, 652, 730, 774, 812, 827, 841, 848, 873, 895, 948, 971, 978, 1011, 1028, 1034, 1034, 1082, 1129, 1153, 1183, 1196, 1210, 1214, 1246, 1284, 1306, 1323, 1333, 1342, 1354, 1398, 1421, 1455, 1480, 1507, 1517, 1553, 1619, 1645, 1661, 1677, 3023, 3092, 3112, 3139, 3144, 3158, 3160, 3175, 3189, 3207, 3221, 3864, 3900
Zero-point energy: 140.8 kcal/mol
Entropy at 298.15 K (vibrations below 60 cm^-1 counted as 60): 513.8 J/(mol K)
Rotational constants (GHz): 3.102, 0.150, 0.143